# Conformers, computed (gas phase, atoms numbered as in the SMILES, hydrogens last, ±0.1 kcal/mol)

## O=C(O)[C@H]1COC[C@@]2(COc3cccnc3)SCC[C@H]12

| conformer | shape | energy above the lowest (kcal/mol) |
| --- | --- | --- |
| 1 | O1-C2-O3-H21 1°; O1-C2-C4-C5 -94°; C7-C8-C9-O10 64°; C8-C9-O10-C11 178°; C9-O10-C11-C12 -177°; C2 on C4 equatorial; C9 on C8 axial; S17 on C8 equatorial; C19 on C20 equatorial | 0.00 |
| 2 | O1-C2-O3-H21 1°; O1-C2-C4-C5 -96°; C7-C8-C9-O10 63°; C8-C9-O10-C11 177°; C9-O10-C11-C12 1°; C2 on C4 equatorial; C9 on C8 axial; S17 on C8 equatorial; C19 on C20 equatorial | 0.19 |
| 3 | O1-C2-O3-H21 0°; O1-C2-C4-C5 -44°; C7-C8-C9-O10 -176°; C8-C9-O10-C11 -177°; C9-O10-C11-C12 -2°; C2 on C4 equatorial; C9 on C8 axial; S17 on C8 equatorial; C19 on C20 equatorial | 0.31 |
| 4 | O1-C2-O3-H21 0°; O1-C2-C4-C5 -60°; C7-C8-C9-O10 -178°; C8-C9-O10-C11 -177°; C9-O10-C11-C12 176°; C2 on C4 equatorial; C9 on C8 axial; S17 on C8 equatorial; C19 on C20 equatorial | 0.51 |
| 5 | O1-C2-O3-H21 0°; O1-C2-C4-C5 120°; C7-C8-C9-O10 63°; C8-C9-O10-C11 178°; C9-O10-C11-C12 -177°; C2 on C4 equatorial; C9 on C8 axial; S17 on C8 equatorial; C19 on C20 equatorial | 0.96 |

## O=C(O)[C@H]1COC[C@@]2(COc3cccnc3)SCC[C@@H]12

| conformer | shape | energy above the lowest (kcal/mol) |
| --- | --- | --- |
| 1 | O1-C2-O3-H21 0°; O1-C2-C4-C5 -9°; C7-C8-C9-O10 -170°; C8-C9-O10-C11 -177°; C9-O10-C11-C12 -3°; C2 on C4 equatorial; C9 on C8 axial; S17 on C8 equatorial; C19 on C20 axial | 0.00 |
| 2 | O1-C2-O3-H21 -1°; O1-C2-C4-C5 -156°; C7-C8-C9-O10 63°; C8-C9-O10-C11 178°; C9-O10-C11-C12 1°; C2 on C4 equatorial; C9 on C8 axial; S17 on C8 equatorial; C19 on C20 axial | 0.59 |
| 3 | O1-C2-O3-H21 -1°; O1-C2-C4-C5 169°; C7-C8-C9-O10 -170°; C8-C9-O10-C11 -180°; C9-O10-C11-C12 -1°; C2 on C4 equatorial; C9 on C8 axial; S17 on C8 equatorial; C19 on C20 axial | 1.28 |
| 4 | O1-C2-O3-H21 0°; O1-C2-C4-C5 -9°; C7-C8-C9-O10 -169°; C8-C9-O10-C11 -118°; C9-O10-C11-C12 -156°; C2 on C4 equatorial; C9 on C8 axial; S17 on C8 equatorial; C19 on C20 axial | 1.98 |
| 5 | O1-C2-O3-H21 -1°; O1-C2-C4-C5 -153°; C7-C8-C9-O10 -169°; C8-C9-O10-C11 -108°; C9-O10-C11-C12 10°; C2 on C4 equatorial; C9 on C8 axial; S17 on C8 equatorial; C19 on C20 axial | 2.53 |

## CC(C)CSCc1ccccc1

| conformer | shape | energy above the lowest (kcal/mol) |
| --- | --- | --- |
| 1 | C1-C2-C4-S5 172°; C2-C4-S5-C6 -67°; C4-S5-C6-C7 -54°; S5-C6-C7-C8 -65° | 0.00 |
| 2 | C1-C2-C4-S5 -65°; C2-C4-S5-C6 -92°; C4-S5-C6-C7 59°; S5-C6-C7-C8 -108° | 0.43 |
| 3 | C1-C2-C4-S5 173°; C2-C4-S5-C6 -175°; C4-S5-C6-C7 -63°; S5-C6-C7-C8 111° | 1.03 |
| 4 | C1-C2-C4-S5 170°; C2-C4-S5-C6 180°; C4-S5-C6-C7 60°; S5-C6-C7-C8 -110° | 1.07 |
| 5 | C1-C2-C4-S5 -64°; C2-C4-S5-C6 -94°; C4-S5-C6-C7 -55°; S5-C6-C7-C8 -60° | 1.22 |

## CCc1ccc2cccc(CO)c2c1

| conformer | shape | energy above the lowest (kcal/mol) |
| --- | --- | --- |
| 1 | C1-C2-C3-C4 -81°; C9-C10-C11-O12 -115°; C10-C11-O12-H27 51° | 0.00 |
| 2 | C1-C2-C3-C4 180°; C9-C10-C11-O12 -115°; C10-C11-O12-H27 50° | 0.33 |
| 3 | C1-C2-C3-C4 -77°; C9-C10-C11-O12 -6°; C10-C11-O12-H27 -67° | 0.93 |
| 4 | C1-C2-C3-C4 -74°; C9-C10-C11-O12 -1°; C10-C11-O12-H27 -179° | 1.27 |